## Acidities (computed, gas phase, 298.15 K, ±0.6 kcal/mol)

### CC(=O)CC(=N)c1ccncc1

{"ion_formed": "CC(=O)[CH-]C(=N)c1ccncc1", "atom": "C", "deprotonation_enthalpy_kcal_per_mol": 335.7}
{"ion_formed": "[CH2-]C(=O)CC(=N)c1ccncc1", "atom": "C", "deprotonation_enthalpy_kcal_per_mol": 352.6}

### C=CCC(=O)N(C)CCl

{"ion_formed": "C=C[CH-]C(=O)N(C)CCl", "atom": "C", "deprotonation_enthalpy_kcal_per_mol": 349.5}

### CCCC(C=O)Oc1ccccc1

{"ion_formed": "CCC[C-](C=O)Oc1ccccc1", "atom": "C", "deprotonation_enthalpy_kcal_per_mol": 354.9}

### C1CC2CCNC2N1

{"ion_formed": "C1CC2CCNC2[N-]1", "atom": "N", "deprotonation_enthalpy_kcal_per_mol": 386.7}

### c1nn[nH]c1CC1NCCc2cnnnc21

{"ion_formed": "c1nn[n-]c1CC1NCCc2cnnnc21", "atom": "N", "deprotonation_enthalpy_kcal_per_mol": 332.9}

### Cc1nncc(C(=O)Cc2nccnn2)c1C=CC=NO

{"ion_formed": "Cc1nncc(C(=O)[CH-]c2nccnn2)c1C=CC=NO", "atom": "C", "deprotonation_enthalpy_kcal_per_mol": 327.6}
{"ion_formed": "Cc1nncc(C(=O)Cc2nccnn2)c1C=CC=N[O-]", "atom": "O", "deprotonation_enthalpy_kcal_per_mol": 334.2}